Reaction enthalpies from bond strengths, calculated (gas phase, 298.15 K, bond dissociation enthalpies in kJ/mol, ±2 kJ/mol):

CC(=O)NCc1ccc(N)cc1 + ClCl (chlorine) → CC(=O)NCc1ccc(N)cc1Cl + Cl (hydrogen chloride); broken C-H in CC(=O)NCc1ccc(N)cc1 469.5, Cl-Cl in ClCl (chlorine) 242.0; formed C-Cl in CC(=O)NCc1ccc(N)cc1Cl 409.7, H-Cl in Cl (hydrogen chloride) 431.1; ΔH 711.5 - 840.8 = -129.3 kJ/mol